Bond strengths of CC#CCOCOC (calculated, gas phase, 298.15 K, from a machine-learned potential, ±1.9 kJ/mol):

bond,radicals formed,bond dissociation enthalpy (kJ/mol)
C-C,[CH3] (methyl radical) + [C]#CCOCOC,525.8
C-C,[C]#CC + [CH2]OCOC,501.3
C-O,[CH2]C#CC + COC[O],299.7
C-O,CC#CC[O] + [CH2]OC,375.0
C-O,[CH2]OCC#CC + C[O] (methoxy radical),373.8
C-O,CC#CCOC[O] + [CH3] (methyl radical),346.7
C-H,[CH2]C#CCOCOC + [H] (hydrogen atom),381.1
C-H,CC#C[CH]OCOC + [H] (hydrogen atom),359.9
C-H,CC#CCO[CH]OC + [H] (hydrogen atom),408.6
C-H,[CH2]OCOCC#CC + [H] (hydrogen atom),405.6